**Reaction thermochemistry, calculated (gas phase, 298.15 K, machine-learned potential, ±2 kJ/mol)**

{"reaction": "CSCC(C)C=O + hydrogen ([H][H]) ⇌ CSCC(C)CO", "heat_of_reaction_kj_per_mol": -78.4}
{"reaction": "CSCC(C)C=O + water (O) ⇌ CSCC(C)C(O)O", "heat_of_reaction_kj_per_mol": -34.6}
{"reaction": "N#CCOC(=O)NCN + chlorine (ClCl) ⇌ N#CC(Cl)OC(=O)NCN + hydrogen chloride (Cl)", "heat_of_reaction_kj_per_mol": -104.2}
{"reaction": "N#CCOC(=O)NCN + water (O) ⇌ N#CCO + NCNC(=O)O", "heat_of_reaction_kj_per_mol": 9.4}
{"reaction": "O=CN1CCC(O)CC1 + chlorine (ClCl) ⇌ O=CN1CCC(O)C(Cl)C1 + hydrogen chloride (Cl)", "heat_of_reaction_kj_per_mol": -134.5}
{"reaction": "O=CN1CCC(O)CC1 ⇌ O=CN1CC=CCC1 + water (O)", "heat_of_reaction_kj_per_mol": 45.6}